**Tautomeric equilibria, calculated (isolated molecules, 298.15 K, ±2 kJ/mol)**

tautomer A	tautomer B	ΔH (A to B) (kJ/mol)	ΔG (A to B) (kJ/mol)	B at equilibrium (%)
C=CC1CC(C(=O)O)OC1=O	C=CC1=C(O)OC(=C(O)O)C1	173.3	166.7	<1
C=CC1CC(C(=O)O)OC1=O	C=CC1CC(=C(O)O)OC1=O	98.1	94.1	<1
C=CC1CC(C(=O)O)OC1=O	C=CC1=C(O)OC(C(=O)O)C1	69.7	69.4	<1